Geometry and vibrations, computed (isolated molecules, Å, at the energy minimum)

CSc1ccccc1C(=O)CN[C@H]1NN(C)C[C@H]1/C=N\O, C14H20N4O2S:

Harmonic vibrations (cm^-1): 11, 19, 30, 54, 59, 70, 78, 90, 113, 124, 151, 163, 168, 200, 223, 236, 257, 267, 278, 294, 344, 383, 384, 404, 434, 452, 463, 489, 527, 548, 558, 585, 593, 661, 705, 715, 731, 739, 756, 770, 800, 824, 885, 891, 897, 901, 927, 968, 972, 986, 988, 1002, 1006, 1011, 1022, 1052, 1066, 1088, 1094, 1119, 1145, 1149, 1157, 1174, 1176, 1204, 1209, 1240, 1250, 1259, 1266, 1293, 1299, 1306, 1306, 1333, 1339, 1359, 1360, 1373, 1392, 1403, 1448, 1468, 1470, 1474, 1475, 1492, 1495, 1501, 1508, 1510, 1514, 1610, 1635, 1702, 1753, 2917, 2922, 2940, 2994, 3052, 3092, 3094, 3097, 3107, 3147, 3149, 3155, 3179, 3182, 3189, 3200, 3210, 3272, 3516, 3841
Zero-point energy: 9.170 eV
Entropy at 298.15 K (vibrations below 60 cm^-1 counted as 60): 640.0 J/(mol K)
Rotational constants (GHz): 0.462, 0.145, 0.134

41
CSc1ccccc1C(=O)CN[C@H]1NN(C)C[C@H]1/C=N\O
C -2.073 -3.410 0.113
S -0.753 -3.050 -1.074
C 0.662 -3.474 -0.092
C 1.350 -4.662 -0.333
C 2.448 -5.007 0.446
C 2.853 -4.177 1.486
C 2.168 -2.994 1.737
C 1.087 -2.630 0.939
C 0.380 -1.332 1.197
O -0.358 -1.192 2.149
C 0.702 -0.187 0.268
N -0.310 0.842 0.361
C 0.167 2.136 -0.051
N 0.414 2.110 -1.495
N 0.242 3.485 -1.865
C 0.225 3.601 -3.304
C -1.015 3.869 -1.231
C -0.870 3.290 0.175
C -2.169 2.857 0.774
N -2.378 2.608 2.008
O -1.190 2.761 2.751
H -2.056 -4.463 0.384
H -3.006 -3.181 -0.397
H -1.980 -2.787 0.998
H 1.009 -5.311 -1.128
H 2.978 -5.928 0.249
H 3.699 -4.450 2.100
H 2.475 -2.345 2.547
H 1.704 0.166 0.568
H 0.799 -0.560 -0.751
H -0.652 0.875 1.315
H 1.110 2.413 0.435
H -0.377 1.580 -1.886
H -0.576 2.994 -3.753
H 1.181 3.271 -3.701
H 0.064 4.643 -3.575
H -1.144 4.950 -1.246
H -1.870 3.402 -1.752
H -0.417 4.020 0.843
H -3.045 2.727 0.151
H -1.478 2.540 3.639

CSc1ccccc1C(=O)CN[C@H]1NN(C)C[C@@H]1/C=N\O, C14H20N4O2S:

Harmonic vibrations (cm^-1): 16, 20, 29, 52, 60, 69, 87, 95, 126, 132, 150, 164, 174, 182, 231, 252, 265, 271, 278, 316, 343, 370, 375, 411, 430, 448, 470, 490, 525, 539, 572, 584, 593, 659, 677, 708, 723, 736, 752, 770, 780, 850, 866, 884, 899, 920, 944, 958, 975, 985, 988, 1002, 1006, 1010, 1028, 1051, 1064, 1094, 1102, 1114, 1131, 1148, 1157, 1171, 1176, 1189, 1196, 1224, 1245, 1250, 1268, 1290, 1304, 1308, 1315, 1336, 1345, 1354, 1357, 1371, 1383, 1409, 1447, 1459, 1467, 1469, 1473, 1496, 1496, 1504, 1507, 1512, 1524, 1609, 1634, 1703, 1756, 2944, 2952, 3024, 3045, 3050, 3063, 3091, 3096, 3118, 3143, 3146, 3158, 3173, 3177, 3187, 3198, 3209, 3286, 3506, 3845
Zero-point energy: 9.178 eV
Entropy at 298.15 K (vibrations below 60 cm^-1 counted as 60): 636.9 J/(mol K)
Rotational constants (GHz): 0.566, 0.131, 0.118

41
CSc1ccccc1C(=O)CN[C@H]1NN(C)C[C@@H]1/C=N\O
C -1.607 -0.925 4.491
S -2.500 -1.930 3.280
C -3.097 -0.656 2.199
C -4.416 -0.215 2.304
C -4.907 0.746 1.428
C -4.087 1.269 0.434
C -2.776 0.826 0.311
C -2.278 -0.128 1.197
C -0.857 -0.576 1.038
O 0.029 -0.177 1.765
C -0.579 -1.571 -0.076
N 0.810 -1.641 -0.473
C 1.176 -0.613 -1.407
N 0.852 0.764 -0.990
N 1.662 1.514 -1.906
C 1.647 2.913 -1.548
C 2.994 0.909 -1.813
C 2.685 -0.598 -1.711
C 3.042 -1.377 -2.935
N 4.228 -1.635 -3.330
O 5.172 -1.074 -2.450
H -2.289 -0.235 4.982
H -0.797 -0.386 4.007
H -1.205 -1.619 5.225
H -5.048 -0.637 3.072
H -5.931 1.081 1.519
H -4.470 2.013 -0.250
H -2.126 1.217 -0.462
H -1.198 -1.328 -0.940
H -0.925 -2.539 0.302
H 1.395 -1.587 0.354
H 0.618 -0.777 -2.332
H 1.235 0.887 -0.043
H 2.285 3.461 -2.238
H 0.632 3.294 -1.619
H 2.019 3.077 -0.524
H 3.513 1.247 -0.904
H 3.599 1.170 -2.678
H 3.235 -1.024 -0.870
H 2.267 -1.782 -3.574
H 6.002 -1.358 -2.838

CSc1ccccc1[C@H](CN)CO, C10H15NOS:

Harmonic vibrations (cm^-1): 46, 66, 77, 89, 112, 134, 168, 181, 211, 216, 245, 259, 297, 311, 363, 419, 457, 500, 504, 566, 616, 698, 725, 757, 770, 796, 847, 887, 928, 968, 986, 1000, 1002, 1003, 1015, 1061, 1075, 1082, 1096, 1130, 1152, 1174, 1177, 1212, 1241, 1268, 1297, 1309, 1329, 1355, 1364, 1382, 1422, 1452, 1473, 1475, 1500, 1508, 1515, 1534, 1613, 1638, 1659, 3000, 3010, 3045, 3054, 3072, 3089, 3141, 3150, 3171, 3185, 3194, 3206, 3501, 3588, 3857
Zero-point energy: 6.446 eV
Entropy at 298.15 K (vibrations below 60 cm^-1 counted as 60): 498.3 J/(mol K)
Rotational constants (GHz): 0.791, 0.584, 0.467

28
CSc1ccccc1[C@H](CN)CO
C 2.885 0.182 -1.195
S 1.404 0.010 -2.221
C 0.262 0.971 -1.257
C -0.017 2.270 -1.689
C -0.924 3.069 -1.007
C -1.559 2.568 0.123
C -1.283 1.277 0.554
C -0.376 0.455 -0.118
C -0.164 -0.962 0.361
C -1.431 -1.785 0.120
N -1.185 -3.201 0.387
C 0.265 -1.033 1.815
O 1.544 -0.414 1.922
H 2.695 -0.176 -0.186
H 3.201 1.222 -1.168
H 3.659 -0.421 -1.665
H 0.487 2.642 -2.571
H -1.131 4.072 -1.354
H -2.268 3.177 0.665
H -1.789 0.898 1.433
H 0.633 -1.408 -0.236
H -2.221 -1.445 0.794
H -1.774 -1.586 -0.901
H -0.551 -3.573 -0.310
H -2.043 -3.728 0.303
H -0.462 -0.518 2.451
H 0.308 -2.079 2.118
H 1.838 -0.485 2.831